Distorted molecules: calculated forces (eV/Å, ±0.009) and positions (Å); atoms in the order of the SMILES, hydrogens last

**C#Cc1ccc(OO)cc1**

Energy above the relaxed shape: 0.151 eV

16
forces, positions
C -0.045 0.895 -0.167 -0.066 3.913 -0.017
C 0.063 -1.224 0.255 -0.084 2.717 -0.053
C -0.653 -0.209 0.435 -0.091 1.288 0.013
C 0.311 0.479 -0.565 -0.965 0.612 0.899
C -0.544 -0.779 0.652 -0.999 -0.764 0.924
C -0.434 -1.044 0.255 -0.139 -1.479 0.099
O -0.154 1.550 0.335 -0.289 -2.884 0.200
O 0.449 -0.349 -0.642 0.644 -3.528 -0.642
C 0.714 -2.593 -0.913 0.722 -0.827 -0.765
C -0.210 1.435 0.527 0.729 0.526 -0.817
H 0.023 0.250 0.047 -0.081 4.967 -0.067
H -0.018 0.174 0.097 -1.640 1.169 1.525
H 0.644 0.450 -0.579 -1.702 -1.306 1.591
H -0.043 0.063 0.140 1.189 -4.005 -0.007
H -0.554 0.707 0.688 1.358 -1.445 -1.439
H 0.452 0.196 -0.566 1.386 1.053 -1.462

**C=CC[C@@H]1C=CCC[C@H]1c1ccco1**

Energy above the relaxed shape: 1.158 eV

30
forces, positions
C -0.014 0.027 0.000 -1.991 0.368 2.533
C -0.001 -0.019 0.020 -1.102 1.181 1.963
C -0.024 0.004 -0.013 0.336 0.834 1.740
C 0.031 -0.006 0.010 0.755 0.898 0.262
C -0.024 -0.016 -0.020 0.622 2.296 -0.278
C 0.001 0.028 -0.001 0.155 2.590 -1.493
C -0.013 -0.007 -0.004 -0.256 1.545 -2.488
C 0.016 -0.043 0.019 0.244 0.164 -2.086
C -1.307 0.439 0.117 -0.031 -0.098 -0.602
C -1.273 2.519 -0.543 0.258 -1.503 -0.217
C 0.076 0.265 -0.101 -0.513 -2.522 0.240
C 0.949 1.277 -0.569 0.359 -3.643 0.431
C 0.727 1.744 -0.671 1.594 -3.217 0.077
O 0.707 -6.792 1.946 1.549 -1.655 -0.401
H 0.005 -0.005 0.003 -3.020 0.669 2.674
H 0.008 -0.012 -0.003 -1.707 -0.618 2.877
H 0.001 0.000 -0.004 -1.425 2.160 1.624
H 0.003 -0.007 0.007 0.535 -0.165 2.131
H 0.009 -0.001 0.007 0.967 1.532 2.298
H -0.055 0.045 0.006 1.812 0.612 0.221
H 0.003 0.001 0.006 0.925 3.102 0.382
H 0.005 -0.012 0.006 0.070 3.629 -1.791
H -0.006 0.002 0.004 -1.347 1.538 -2.579
H 0.001 -0.008 0.009 0.126 1.811 -3.476
H -0.013 0.011 0.001 1.320 0.095 -2.260
H -0.007 -0.005 -0.013 -0.231 -0.608 -2.692
H -0.065 0.223 -0.065 -1.098 0.059 -0.417
H 0.019 0.070 -0.023 -1.572 -2.473 0.422
H 0.125 -0.045 -0.006 0.102 -4.626 0.783
H 0.116 0.320 -0.124 2.558 -3.690 0.048

**COC(=O)[C@@H](CN)CBr**

Energy above the relaxed shape: 2.588 eV

19
forces, positions
C 5.364 2.873 0.283 2.192 0.863 -1.864
O -3.518 -0.788 1.201 1.040 1.030 -1.222
C 0.802 0.719 -1.458 0.540 -0.114 -0.647
O 1.100 -0.647 -0.158 1.123 -1.153 -0.622
C -1.073 -0.188 5.039 -0.799 0.064 -0.174
C -3.288 7.242 -3.142 -1.273 -1.329 0.665
N 4.726 -1.330 4.387 -0.497 -1.482 1.705
C -3.250 -9.609 6.178 -0.836 1.343 0.730
Br 0.747 -0.062 -0.705 -2.684 1.707 1.466
H -0.699 -1.130 -0.955 2.299 0.188 -2.662
H -0.697 -1.391 0.285 2.531 1.894 -2.234
H -0.202 -0.203 -0.602 2.975 0.618 -1.111
H -1.713 0.332 -2.568 -1.495 0.199 -0.902
H -0.071 -3.530 -3.183 -1.274 -1.971 -0.085
H 0.597 -0.649 0.135 -2.315 -1.022 0.915
H -0.307 -0.527 0.949 -0.855 -2.173 2.316
H -1.097 0.455 0.086 0.462 -1.808 1.463
H 3.097 8.096 -3.953 -0.511 2.126 0.384
H -0.518 0.335 -1.822 -0.326 1.099 1.739

**C=C(C)[C@@](N)(O)CC(C)(C)C**

Energy above the relaxed shape: 7.582 eV

30
forces, positions
C 4.373 -1.884 0.947 -2.253 -0.856 -1.187
C -1.408 1.318 -0.683 -0.890 -0.671 -1.441
C 7.438 0.756 5.841 -0.595 0.070 -2.776
C -9.563 -13.440 -8.083 0.389 -1.072 -0.506
N -13.188 6.752 -9.134 -0.038 -2.256 0.324
O 4.913 7.769 4.542 1.250 -1.811 -1.541
C 6.610 7.303 10.586 1.119 -0.188 0.024
C 1.812 1.996 -2.443 0.425 0.841 1.133
C 0.449 -0.107 -2.611 -0.269 1.958 0.380
C 3.520 -4.223 -5.827 1.550 1.581 1.908
C 3.953 1.476 5.914 -0.506 0.238 2.064
H -0.849 0.878 0.095 -2.404 -1.638 -0.432
H -0.855 0.254 -0.493 -2.935 -0.645 -1.960
H -2.634 -2.428 -1.143 0.275 1.116 -2.349
H -3.382 1.662 -2.267 -1.362 0.539 -3.179
H -0.795 -0.409 -0.735 0.240 -0.381 -3.301
H 1.994 1.793 1.056 -0.702 -2.952 -0.158
H 11.141 -5.925 8.327 0.566 -2.566 0.793
H -4.351 -5.793 -4.007 0.898 -2.425 -2.013
H -0.900 1.043 -1.952 1.851 -0.747 0.794
H 0.974 1.014 -1.019 1.677 0.363 -0.658
H -0.676 -0.739 1.191 0.387 2.483 -0.397
H -0.171 1.092 1.275 -0.700 2.691 0.995
H -0.268 -0.293 -0.444 -1.122 1.582 -0.163
H -2.150 -0.467 2.405 2.390 1.937 1.075
H -1.821 4.010 2.651 1.241 2.261 2.538
H 0.835 -0.632 0.502 2.022 0.838 2.509
H 0.848 -0.447 -0.759 -0.879 1.036 2.796
H -4.552 -2.703 -2.385 -1.370 -0.025 1.713
H -1.299 0.373 -1.349 0.055 -0.463 2.786

**CC(=O)CCSC(=O)COc1ccccc1**

Energy above the relaxed shape: 3.725 eV

30
forces, positions
C 1.295 -3.904 3.437 0.638 -2.728 -0.629
C 1.501 3.028 -2.886 -0.535 -2.274 -1.248
O -3.227 -1.216 0.633 -1.617 -2.679 -1.060
C -4.007 -1.869 -1.225 -0.241 -1.156 -2.281
C 1.318 1.912 -0.298 -1.553 -0.379 -2.537
S 0.229 -0.492 -0.656 -2.002 0.614 -1.056
C -8.035 -0.122 10.512 -0.810 1.904 -1.302
O 7.994 1.263 -10.067 -0.111 2.078 -2.124
C 6.972 -4.924 1.749 -0.885 2.939 -0.115
O 1.589 0.092 -1.274 -1.094 2.275 1.174
C -12.158 2.353 4.160 -0.026 1.396 1.568
C 4.138 -2.207 1.160 -0.470 0.637 2.639
C -1.417 -1.251 1.568 0.468 -0.257 3.206
C -2.736 4.116 -2.767 1.758 -0.484 2.657
C -4.408 0.409 1.415 2.090 0.313 1.547
C 13.005 -2.764 -4.429 1.042 1.261 1.019
H 0.559 0.043 -0.836 1.457 -2.951 -1.268
H 0.124 0.514 0.370 0.989 -2.030 0.109
H 0.636 1.534 -0.701 0.367 -3.708 -0.071
H 2.090 1.777 0.979 0.525 -0.541 -2.020
H -0.001 -0.115 0.162 0.051 -1.641 -3.222
H -0.679 -1.349 -0.215 -2.435 -0.932 -2.683
H 0.066 -0.394 0.957 -1.465 0.296 -3.429
H -1.461 -0.928 0.115 0.118 3.517 -0.143
H -5.660 4.675 -0.780 -1.589 3.566 -0.165
H -2.333 0.365 0.894 -1.352 0.827 3.112
H 0.455 1.541 -1.914 0.170 -0.916 4.135
H 2.279 -2.446 1.532 2.432 -1.101 3.056
H 2.018 0.029 -1.172 2.961 0.150 1.035
H -0.145 0.330 -0.421 1.395 1.823 0.181

**C=C(C)[C@@](O)(C[C@@H]1CO1)OC**

Energy above the relaxed shape: 0.666 eV

25
forces, positions
C 10.354 0.820 -3.806 -0.624 2.619 0.170
C -2.762 1.365 0.823 0.319 1.604 -0.059
C -0.302 0.320 0.074 1.720 1.776 -0.571
C 0.189 -0.060 -0.088 -0.122 0.180 0.232
O -0.024 -0.040 0.007 -1.328 0.222 0.940
C 0.005 -0.027 0.005 -0.292 -0.622 -1.062
C -0.004 0.000 -0.004 -0.562 -2.073 -0.787
C 0.005 0.003 -0.001 -1.661 -2.779 -1.440
O -0.008 -0.002 0.002 -1.788 -2.353 -0.079
O 0.025 -0.081 0.037 0.880 -0.510 0.959
C -0.005 0.016 0.001 1.110 0.015 2.257
H -1.273 -1.377 0.598 -0.177 3.644 -0.098
H -6.150 -0.952 2.323 -1.504 2.492 0.501
H -0.046 -0.001 0.007 1.871 1.248 -1.513
H -0.041 -0.001 0.019 2.447 1.376 0.134
H 0.028 0.030 -0.008 1.933 2.830 -0.738
H 0.010 0.018 0.005 -1.756 -0.637 0.832
H 0.002 -0.003 -0.004 -1.117 -0.177 -1.618
H -0.020 -0.007 0.012 0.614 -0.544 -1.663
H 0.002 -0.001 0.001 0.274 -2.653 -0.420
H 0.001 0.002 0.004 -2.286 -2.243 -2.144
H 0.001 -0.010 -0.008 -1.611 -3.852 -1.565
H 0.005 0.001 -0.002 0.220 -0.076 2.877
H 0.002 -0.006 0.005 1.402 1.067 2.216
H 0.000 -0.008 -0.001 1.919 -0.570 2.684